## Calculated bond dissociation enthalpy by substituent (isolated molecules, 298.15 K, ±2 kJ/mol)

substituent: molecule, product, bond dissociation enthalpy (kJ/mol)
4-methylphenyl: CC(=O)CSC(=O)Cc1ccc(C)cc1, CC(=O)CS[C]=O + [CH2]c1ccc(C)cc1, 300.8
nitro: CC(=O)CSC(=O)C[N+](=O)[O-], CC(=O)CS[C]=O + [CH2][N+](=O)[O-], 328.1
methylsulfinyl: CC(=O)CSC(=O)CS(C)=O, CC(=O)CS[C]=O + [CH2]S(C)=O, 350.1
cyanomethyl: CC(=O)CSC(=O)CCC#N, CC(=O)CS[C]=O + [CH2]CC#N, 354.6
H: CC(=O)CSC(C)=O, CC(=O)CS[C]=O + [CH3], 356.1
methylsulfonyl: CC(=O)CSC(=O)CS(C)(=O)=O, CC(=O)CS[C]=O + [CH2]S(C)(=O)=O, 356.7

dimethylamino: COP(=O)(OC)OCN(C)C, C[O] + CO[P](=O)OCN(C)C, 466.5
acetyl: COP(=O)(OC)OCC(C)=O, C[O] + CO[P](=O)OCC(C)=O, 470.3
isopropenyl: C=C(C)COP(=O)(OC)OC, C=C(C)CO[P](=O)OC + C[O], 472.0
2-oxopropyl: COP(=O)(OC)OCCC(C)=O, C[O] + CO[P](=O)OCCC(C)=O, 472.2
chloro: COP(=O)(OC)OCCl, C[O] + CO[P](=O)OCCl, 472.5
4-chlorophenyl: COP(=O)(OC)OCc1ccc(Cl)cc1, C[O] + CO[P](=O)OCc1ccc(Cl)cc1, 472.9
methoxy: COCOP(=O)(OC)OC, COCO[P](=O)OC + C[O], 473.1
4-(trifluoromethyl)phenyl: COP(=O)(OC)OCc1ccc(C(F)(F)F)cc1, C[O] + CO[P](=O)OCc1ccc(C(F)(F)F)cc1, 473.2
fluoromethyl: COP(=O)(OC)OCCF, C[O] + CO[P](=O)OCCF, 473.3
methylsulfinyl: COP(=O)(OC)OCS(C)=O, C[O] + CO[P](=O)OCS(C)=O, 473.4
methoxycarbonyl: COC(=O)COP(=O)(OC)OC, COC(=O)CO[P](=O)OC + C[O], 473.4
allyl: C=CCCOP(=O)(OC)OC, C=CCCO[P](=O)OC + C[O], 474.6
carboxymethyl: COP(=O)(OC)OCCC(=O)O, C[O] + CO[P](=O)OCCC(=O)O, 474.9
4-cyanophenyl: COP(=O)(OC)OCc1ccc(C#N)cc1, C[O] + CO[P](=O)OCc1ccc(C#N)cc1, 475.8
acetoxy: COP(=O)(OC)OCOC(C)=O, C[O] + CO[P](=O)OCOC(C)=O, 476.0
hydroxymethyl: COP(=O)(OC)OCCO, C[O] + CO[P](=O)OCCO, 476.8
cyano: COP(=O)(OC)OCC#N, C[O] + CO[P](=O)OCC#N, 477.0
carbamoyl: COP(=O)(OC)OCC(N)=O, C[O] + CO[P](=O)OCC(N)=O, 477.9
carboxy: COP(=O)(OC)OCC(=O)O, C[O] + CO[P](=O)OCC(=O)O, 478.4
methylsulfonyl: COP(=O)(OC)OCS(C)(=O)=O, C[O] + CO[P](=O)OCS(C)(=O)=O, 480.7

trifluoromethyl: O=[N+]([O-])c1cccc2cc(C(F)(F)F)[nH]c12, O=[N+]([O-])c1[c]ccc2cc(C(F)(F)F)[nH]c12 + [H], 482.1
isopropyl: CC(C)c1cc2cccc([N+](=O)[O-])c2[nH]1, CC(C)c1cc2cc[c]c([N+](=O)[O-])c2[nH]1 + [H], 484.1
cyclopropyl: O=[N+]([O-])c1cccc2cc(C3CC3)[nH]c12, O=[N+]([O-])c1[c]ccc2cc(C3CC3)[nH]c12 + [H], 484.2
methyl: Cc1cc2cccc([N+](=O)[O-])c2[nH]1, Cc1cc2cc[c]c([N+](=O)[O-])c2[nH]1 + [H], 484.2
vinyl: C=Cc1cc2cccc([N+](=O)[O-])c2[nH]1, C=Cc1cc2cc[c]c([N+](=O)[O-])c2[nH]1 + [H], 484.2
H: O=[N+]([O-])c1cccc2cc[nH]c12, O=[N+]([O-])c1[c]ccc2cc[nH]c12 + [H], 484.3
acetyl: CC(=O)c1cc2cccc([N+](=O)[O-])c2[nH]1, CC(=O)c1cc2cc[c]c([N+](=O)[O-])c2[nH]1 + [H], 484.3
phenyl: O=[N+]([O-])c1cccc2cc(-c3ccccc3)[nH]c12, O=[N+]([O-])c1[c]ccc2cc(-c3ccccc3)[nH]c12 + [H], 484.4
methoxycarbonyl: COC(=O)c1cc2cccc([N+](=O)[O-])c2[nH]1, COC(=O)c1cc2cc[c]c([N+](=O)[O-])c2[nH]1 + [H], 484.4
formyl: O=Cc1cc2cccc([N+](=O)[O-])c2[nH]1, O=Cc1cc2cc[c]c([N+](=O)[O-])c2[nH]1 + [H], 484.5
dimethylamino: CN(C)c1cc2cccc([N+](=O)[O-])c2[nH]1, CN(C)c1cc2cc[c]c([N+](=O)[O-])c2[nH]1 + [H], 484.5
ethynyl: C#Cc1cc2cccc([N+](=O)[O-])c2[nH]1, C#Cc1cc2cc[c]c([N+](=O)[O-])c2[nH]1 + [H], 484.5
carboxy: O=C(O)c1cc2cccc([N+](=O)[O-])c2[nH]1, O=C(O)c1cc2cc[c]c([N+](=O)[O-])c2[nH]1 + [H], 484.5
acetoxy: CC(=O)Oc1cc2cccc([N+](=O)[O-])c2[nH]1, CC(=O)Oc1cc2cc[c]c([N+](=O)[O-])c2[nH]1 + [H], 484.7
amino: Nc1cc2cccc([N+](=O)[O-])c2[nH]1, Nc1cc2cc[c]c([N+](=O)[O-])c2[nH]1 + [H], 484.7
chloro: O=[N+]([O-])c1cccc2cc(Cl)[nH]c12, O=[N+]([O-])c1[c]ccc2cc(Cl)[nH]c12 + [H], 484.9
hydroxy: O=[N+]([O-])c1cccc2cc(O)[nH]c12, O=[N+]([O-])c1[c]ccc2cc(O)[nH]c12 + [H], 485.0
fluoro: O=[N+]([O-])c1cccc2cc(F)[nH]c12, O=[N+]([O-])c1[c]ccc2cc(F)[nH]c12 + [H], 485.1
cyano: N#Cc1cc2cccc([N+](=O)[O-])c2[nH]1, N#Cc1cc2cc[c]c([N+](=O)[O-])c2[nH]1 + [H], 485.2
nitro: O=[N+]([O-])c1cc2cccc([N+](=O)[O-])c2[nH]1, O=[N+]([O-])c1cc2cc[c]c([N+](=O)[O-])c2[nH]1 + [H], 485.3